Calculated reaction thermochemistry (gas phase, 298.15 K, from a machine-learned potential, ±3 kJ/mol):

{"reaction": "CC(C)(C)CC(=O)NCCO + ClCl ⇌ CC(C)(C)CC(=O)NCC(O)Cl + Cl", "reaction_enthalpy_kj_per_mol": -150, "gibbs_energy_of_reaction_kj_per_mol": -145}
{"reaction": "CC(C)(C)CC(=O)NCCO + ClCl ⇌ CC(C)(C)CC(=O)NC(Cl)CO + Cl", "reaction_enthalpy_kj_per_mol": -122, "gibbs_energy_of_reaction_kj_per_mol": -119}
{"reaction": "CC(C)(C)CC(=O)NCCO + C ⇌ CCO + CNC(=O)CC(C)(C)C", "reaction_enthalpy_kj_per_mol": 29, "gibbs_energy_of_reaction_kj_per_mol": 12}
{"reaction": "CC(C)(C)CC(=O)NCCO + O ⇌ CC(C)(C)CC(=O)O + NCCO", "reaction_enthalpy_kj_per_mol": 27, "gibbs_energy_of_reaction_kj_per_mol": 19}